Computed reaction enthalpies from bond strengths (gas phase, 298.15 K, bond dissociation enthalpies in kJ/mol, machine-learned potential, ±2 kJ/mol)

COC(=O)C1CCCC(C(C)=O)O1 + [H][H] (hydrogen) -> COC(=O)C1CCCCO1 + CC=O (acetaldehyde); broken C-C in COC(=O)C1CCCC(C(C)=O)O1 340, H-H in [H][H] (hydrogen) 435; formed C-H in COC(=O)C1CCCCO1 403, C-H in CC=O (acetaldehyde) 373; ΔH 775 - 776 = -1 kJ/mol